**Computed conformers (gas phase, atoms numbered as in the SMILES, hydrogens last, machine-learned potential, ±0.1 kcal/mol)**

CC#C[C@H]1CC[C@H](NC(C)=O)C1=O

conformer: shape, energy above the lowest (kcal/mol)
- 1: C6-C7-N8-C9 77°; C7-N8-C9-C10 172°, 0.00
- 2: C6-C7-N8-C9 78°; C7-N8-C9-C10 170°, 0.05
- 3: C6-C7-N8-C9 -72°; C7-N8-C9-C10 -173°, 0.68
- 4: C6-C7-N8-C9 -67°; C7-N8-C9-C10 -172°, 1.84
- 5: C6-C7-N8-C9 75°; C7-N8-C9-C10 172°, 1.98

CC#C[C@H]1CC[C@@H](NC(C)=O)C1=O

- 1: C6-C7-N8-C9 -78°; C7-N8-C9-C10 -171°, 0.00
- 2: C6-C7-N8-C9 -79°; C7-N8-C9-C10 -171°, 0.01
- 3: C6-C7-N8-C9 -79°; C7-N8-C9-C10 -171°, 0.02
- 4: C6-C7-N8-C9 -77°; C7-N8-C9-C10 -175°, 0.02
- 5: C6-C7-N8-C9 -75°; C7-N8-C9-C10 -173°, 1.64

CS(=O)(=O)C/C=C/C=O

- 1: C1-S2-C5-C6 66°; S2-C5-C6-C7 -119°; C6-C7-C8-O9 -180°, 0.00
- 2: C1-S2-C5-C6 -175°; S2-C5-C6-C7 -117°; C6-C7-C8-O9 178°, 1.36
- 3: C1-S2-C5-C6 -58°; S2-C5-C6-C7 -87°; C6-C7-C8-O9 179°, 1.83
- 4: C1-S2-C5-C6 -63°; S2-C5-C6-C7 122°; C6-C7-C8-O9 3°, 2.36

CS(=O)(=O)C/C=C\C=O

- 1: C1-S2-C5-C6 70°; S2-C5-C6-C7 -107°; C6-C7-C8-O9 16°, 0.00
- 2: C1-S2-C5-C6 56°; S2-C5-C6-C7 82°; C6-C7-C8-O9 179°, 2.08
- 3: C1-S2-C5-C6 -175°; S2-C5-C6-C7 -90°; C6-C7-C8-O9 -177°, 2.20
- 4: C1-S2-C5-C6 -180°; S2-C5-C6-C7 154°; C6-C7-C8-O9 11°, 2.21

C#Cc1ccc2cc(C(C)=O)cnc2c1C#C

- 1: C7-C8-C9-C10 -180°, 0.00
- 2: C7-C8-C9-C10 1°, 0.25

CCC[C@H](Cl)C(=O)O

- 1: C1-C2-C3-C4 180°; C2-C3-C4-Cl5 -174°; C3-C4-C6-O7 28°; C4-C6-O8-H17 -178°, 0.00
- 2: C1-C2-C3-C4 180°; C2-C3-C4-Cl5 -179°; C3-C4-C6-O7 -125°; C4-C6-O8-H17 179°, 0.26
- 3: C1-C2-C3-C4 -178°; C2-C3-C4-Cl5 -66°; C3-C4-C6-O7 20°; C4-C6-O8-H17 -178°, 0.31
- 4: C1-C2-C3-C4 -60°; C2-C3-C4-Cl5 -62°; C3-C4-C6-O7 17°; C4-C6-O8-H17 -178°, 0.50
- 5: C1-C2-C3-C4 61°; C2-C3-C4-Cl5 178°; C3-C4-C6-O7 -119°; C4-C6-O8-H17 -180°, 0.56